Distorted molecules, calculated positions (Å) and forces (eV/Å, ±0.009). Atoms in the order of the SMILES, hydrogens last

COc1ccc(C2=C[C@H]2CC#N)cc1

Energy above the relaxed shape: 4.154 eV

25
positions, forces
C 3.332 2.924 0.133 -1.339 3.126 -5.131
O 1.930 3.173 -0.384 1.625 -0.618 1.257
C 1.090 2.087 -0.190 -0.429 5.150 -1.690
C -0.278 2.478 -0.668 1.214 -5.549 1.545
C -1.171 1.344 -0.586 6.522 2.867 0.998
C -0.773 0.113 -0.015 -6.404 1.442 -1.751
C -1.871 -0.840 0.186 -4.188 -2.983 -1.351
C -3.199 -1.398 -0.139 6.861 1.970 2.833
C -2.083 -2.251 0.690 -1.473 1.337 -5.606
C -1.550 -3.422 -0.141 4.404 7.235 -2.386
C -0.225 -3.744 0.285 4.300 -1.243 1.370
N 0.875 -4.001 0.655 -3.017 0.791 -0.981
C 0.439 -0.019 0.379 7.078 -4.462 3.464
C 1.511 0.945 0.380 -3.581 -1.734 -1.049
H 3.317 2.659 1.091 -0.170 -0.616 4.136
H 3.910 3.913 -0.087 -1.038 -2.125 0.412
H 3.624 2.072 -0.440 1.038 -0.202 -0.519
H -0.520 3.445 -1.072 0.144 0.003 0.101
H -2.061 1.658 -0.766 -6.086 0.679 -1.363
H -4.229 -1.178 -0.337 -0.076 -0.090 -0.067
H -2.196 -2.497 1.654 -0.420 -0.433 3.635
H -1.447 -3.128 -1.274 -0.292 -0.189 2.051
H -2.067 -4.202 -0.151 -4.797 -6.525 0.358
H 0.754 -1.090 0.789 -0.742 2.263 -0.724
H 2.497 0.646 0.574 0.868 -0.091 0.455

O=C(CBr)C(=O)CB(O)O

Energy above the relaxed shape: 2.544 eV

16
positions, forces
O -1.495 -1.013 0.060 -0.662 -4.295 2.080
C -1.172 -0.077 -0.524 -1.372 7.162 -2.603
C -2.263 0.806 -1.372 0.072 -6.132 2.766
Br -1.894 0.361 -3.066 1.053 -0.607 -4.017
C 0.195 0.658 -0.366 -0.178 -2.622 0.126
O 0.309 1.834 -0.596 0.264 -0.874 0.447
C 1.223 -0.470 0.055 4.076 8.671 -0.274
B 1.491 -0.676 1.537 -4.816 -1.157 2.505
O 2.507 -0.280 2.271 -0.051 -0.526 1.363
O 0.295 -1.130 2.244 3.395 0.676 -0.390
H -2.230 1.778 -1.241 0.174 4.563 0.909
H -3.219 0.306 -1.212 0.031 0.639 0.667
H 2.197 0.162 -0.366 -1.693 -1.668 0.940
H 1.182 -1.202 -0.582 -0.819 -4.384 -3.211
H 3.113 0.172 1.740 1.657 0.955 -0.894
H -0.253 -1.432 1.539 -1.130 -0.399 -0.414

C=C/C=C/O[C@H](C=C)OC(F)(F)F

Energy above the relaxed shape: 0.373 eV

22
positions, forces
C -0.680 -4.181 1.279 0.001 0.017 -0.002
C -0.431 -3.080 0.558 -0.007 -0.012 0.023
C -0.679 -1.731 1.027 0.001 -0.049 0.011
C -0.411 -0.663 0.273 -0.035 0.144 0.025
O -0.665 0.600 0.739 -0.215 -0.247 0.255
C -0.260 1.645 -0.098 -1.104 -0.317 -0.820
C -0.896 1.577 -1.453 -0.778 0.044 0.049
C -0.251 1.713 -2.607 0.019 0.017 -0.103
O 1.086 1.583 -0.368 3.564 2.096 3.120
C 1.872 2.268 0.683 -0.655 -0.874 -1.294
F 1.686 1.753 1.893 -0.151 -0.037 -0.642
F 3.149 2.159 0.368 -0.571 -0.143 -0.187
F 1.570 3.569 0.763 -0.122 -0.640 -0.348
H -1.092 -4.114 2.277 0.004 0.000 -0.010
H -0.475 -5.165 0.887 -0.001 -0.009 -0.003
H -0.018 -3.181 -0.439 0.004 -0.003 -0.005
H -1.091 -1.589 2.018 -0.004 0.000 0.001
H 0.013 -0.732 -0.720 0.001 -0.011 -0.001
H -0.559 2.550 0.428 0.132 0.040 0.034
H -1.967 1.417 -1.423 -0.031 -0.007 -0.100
H -0.789 1.666 -3.542 -0.006 -0.018 0.015
H 0.816 1.874 -2.641 -0.045 0.008 -0.019

NCO[SiH2]c1ccccc1

Energy above the relaxed shape: 5.142 eV

21
positions, forces
N 1.000 2.656 -2.530 -1.838 -1.261 -1.210
C 0.515 2.231 -1.285 1.402 -2.506 2.375
O -0.933 1.607 -1.154 7.892 6.323 -11.766
Si -1.566 1.182 0.027 -5.984 -4.458 13.019
C -0.658 -0.360 0.665 -0.134 -2.882 -4.738
C -0.019 -0.592 1.796 1.434 -0.440 4.638
C 0.676 -1.748 2.357 -7.422 -0.339 -20.392
C 0.711 -2.797 1.339 -2.272 6.711 0.139
C 0.181 -2.621 -0.004 1.364 -1.393 3.285
C -0.442 -1.497 -0.306 -3.037 4.023 -2.148
H 0.328 3.324 -2.897 0.372 0.221 -0.318
H 0.963 1.818 -3.167 0.190 1.380 0.674
H 1.140 1.315 -1.020 -0.859 1.187 -0.063
H 0.743 2.998 -0.480 -1.269 -0.767 -0.952
H -3.052 0.873 -0.279 1.066 0.272 0.330
H -1.374 2.068 1.383 -0.452 -0.515 -1.650
H -0.130 0.181 2.498 0.010 1.252 1.180
H 0.993 -1.793 3.147 5.996 -0.835 14.947
H 1.092 -3.663 1.495 2.596 -5.491 1.414
H 0.221 -3.485 -0.625 0.113 -0.231 -0.645
H -0.909 -1.376 -1.366 0.833 -0.252 1.880

N#CC(O)(C#N)CS

Energy above the relaxed shape: 4.627 eV

12
positions, forces
N -0.789 1.974 2.296 -0.323 0.459 0.875
C -0.376 1.323 1.446 1.142 -1.712 -3.144
C 0.060 0.523 0.173 4.691 -1.148 5.332
O 1.794 0.462 0.363 -6.649 7.258 7.939
C -0.419 1.069 -0.976 -4.485 5.277 -12.701
N -0.898 1.498 -2.143 3.954 -3.626 9.708
C -0.283 -0.970 0.312 -3.145 4.478 5.233
S 0.246 -2.080 -0.719 5.647 -6.774 2.463
H 2.042 -0.016 -0.270 3.021 -6.369 -8.530
H -1.370 -0.857 0.341 -0.325 -0.721 0.112
H 0.009 -1.208 1.348 -0.027 -0.110 -0.463
H -0.255 -1.603 -1.641 -3.502 2.987 -6.823

O=C/C=C\CCF

Energy above the relaxed shape: 4.083 eV

14
positions, forces
O -1.051 0.073 -1.873 -5.634 -3.191 0.621
C 0.046 0.415 -2.001 -0.489 4.120 -6.821
C 0.820 0.869 -1.025 6.434 3.870 -2.590
C 1.064 0.273 0.025 -1.983 -7.910 9.114
C 0.105 -0.880 0.677 -1.795 0.920 -0.448
C -1.028 -0.067 1.521 0.238 -8.545 0.726
F -0.509 0.481 2.598 0.370 1.571 1.091
H 0.291 0.935 -3.060 0.390 -1.786 1.205
H 1.812 1.186 -1.388 -0.634 1.464 -0.242
H 1.834 0.196 0.740 1.673 1.501 -0.044
H -0.540 -1.393 -0.155 1.438 0.695 1.538
H 0.640 -1.660 1.375 -0.822 1.753 -1.526
H -1.619 0.419 0.878 -1.602 3.210 -2.006
H -1.880 -0.984 1.880 2.416 2.331 -0.619